# Electron affinities of radicals (computed, gas phase, 298.15 K, ±0.5 kcal/mol)

| radical | anion | electron affinity (kcal/mol) |
| --- | --- | --- |
| C=C(C)C(=O)C=CC[O] | C=C(C)C(=O)C=CC[O-] | 54.9 |